**Bonds broken and formed (computed, gas phase, 298.15 K, bond dissociation enthalpies in kJ/mol, machine-learned potential, ±1.8 kJ/mol)**

Cc1nnco1 + Cl (hydrogen chloride) → Cc1nnc(Cl)o1 + [H][H] (hydrogen): ΔH 82.0 kJ/mol
  broken: C-H in Cc1nnco1 504.6, Cl-H in Cl (hydrogen chloride) 431.1
  formed: C-Cl in Cc1nnc(Cl)o1 418.3, H-H in [H][H] (hydrogen) 435.4